Calculated enthalpies of isomers of C16H25N4OPS (isolated molecules, 298.15 K, machine-learned potential, ±1 kcal/mol)

{"isomer": "CP(C)N1CS[C@H]2CC[C@@H](NC(=O)Nc3ccccn3)C[C@@H]2C1", "enthalpy_above_the_lowest_of_these_kcal_per_mol": 0.0}
{"isomer": "CP(C)c1nncc2c1C[C@H](SC(=O)NC1CCCCC1)NC2", "enthalpy_above_the_lowest_of_these_kcal_per_mol": 31.1}